**Proton affinities of COCC(O)CBr, calculated (isolated molecules, 298.15 K, ±1.8 kJ/mol)**

ion formed,atom,proton affinity (kJ/mol)
C[OH+]CC(O)CBr,O,823
COCC([OH2+])CBr,O,819